**Computed conformers (gas phase, atoms numbered as in the SMILES, hydrogens last, ±0.1 kcal/mol)**

**N[C@@H]1[C@@H]2[C@@H](SC=O)NC[C@@]2(Oc2ccco2)O[C@H]1C(=O)O**

{"conformer": "1", "shape": "H22-N1-C2-C3 37°; C3-C4-S5-C6 -176°; C4-S5-C6-O7 -1°; C9-C10-O11-C12 93°; C10-O11-C12-C13 120°", "relative_energy_kcal_per_mol": 0.00}
{"conformer": "2", "shape": "H22-N1-C2-C3 -176°; C3-C4-S5-C6 -177°; C4-S5-C6-O7 -1°; C9-C10-O11-C12 74°; C10-O11-C12-C13 176°", "relative_energy_kcal_per_mol": 1.46}
{"conformer": "3", "shape": "H22-N1-C2-C3 -73°; C3-C4-S5-C6 -78°; C4-S5-C6-O7 2°; C9-C10-O11-C12 69°; C10-O11-C12-C13 23°", "relative_energy_kcal_per_mol": 1.77}
{"conformer": "4", "shape": "H22-N1-C2-C3 -176°; C3-C4-S5-C6 -159°; C4-S5-C6-O7 -1°; C9-C10-O11-C12 67°; C10-O11-C12-C13 27°; hydrogen bond O21-H···O17 1.93 Å", "relative_energy_kcal_per_mol": 2.38}
{"conformer": "5", "shape": "H22-N1-C2-C3 62°; C3-C4-S5-C6 -156°; C4-S5-C6-O7 -177°; C9-C10-O11-C12 70°; C10-O11-C12-C13 24°", "relative_energy_kcal_per_mol": 2.56}

**N[C@@H]1[C@@H]2[C@H](SC=O)NC[C@]2(Oc2ccco2)O[C@@H]1C(=O)O**

{"conformer": "1", "shape": "H22-N1-C2-C3 -107°; C3-C4-S5-C6 166°; C4-S5-C6-O7 5°; C9-C10-O11-C12 -172°; C10-O11-C12-C13 96°; hydrogen bond N1-H···N8 2.19 Å; hydrogen bond O21-H···O17 1.99 Å", "relative_energy_kcal_per_mol": 0.00}
{"conformer": "2", "shape": "H22-N1-C2-C3 33°; C3-C4-S5-C6 165°; C4-S5-C6-O7 5°; C9-C10-O11-C12 -57°; C10-O11-C12-C13 -31°", "relative_energy_kcal_per_mol": 0.02}
{"conformer": "3", "shape": "H22-N1-C2-C3 28°; C3-C4-S5-C6 165°; C4-S5-C6-O7 5°; C9-C10-O11-C12 -56°; C10-O11-C12-C13 -39°", "relative_energy_kcal_per_mol": 0.33}
{"conformer": "4", "shape": "H22-N1-C2-C3 21°; C3-C4-S5-C6 87°; C4-S5-C6-O7 -3°; C9-C10-O11-C12 -173°; C10-O11-C12-C13 89°; hydrogen bond N1-H···N8 2.14 Å; hydrogen bond O21-H···N1 1.71 Å", "relative_energy_kcal_per_mol": 0.49}

**N[C@@H]1[C@@H]2[C@H](SC=O)NC[C@]2(Oc2ccco2)O[C@H]1C(=O)O**

{"conformer": "1", "shape": "H22-N1-C2-C3 30°; C3-C4-S5-C6 162°; C4-S5-C6-O7 5°; C9-C10-O11-C12 94°; C10-O11-C12-C13 116°; hydrogen bond N1-H···N8 2.30 Å; hydrogen bond O21-H···O17 2.10 Å", "relative_energy_kcal_per_mol": 0.00}
{"conformer": "2", "shape": "H22-N1-C2-C3 -86°; C3-C4-S5-C6 166°; C4-S5-C6-O7 4°; C9-C10-O11-C12 -59°; C10-O11-C12-C13 -80°", "relative_energy_kcal_per_mol": 0.64}
{"conformer": "3", "shape": "H22-N1-C2-C3 33°; C3-C4-S5-C6 165°; C4-S5-C6-O7 5°; C9-C10-O11-C12 -58°; C10-O11-C12-C13 -75°", "relative_energy_kcal_per_mol": 0.70}
{"conformer": "4", "shape": "H22-N1-C2-C3 -87°; C3-C4-S5-C6 86°; C4-S5-C6-O7 -4°; C9-C10-O11-C12 68°; C10-O11-C12-C13 91°; hydrogen bond O21-H···O17 2.11 Å", "relative_energy_kcal_per_mol": 2.13}
{"conformer": "5", "shape": "H22-N1-C2-C3 -174°; C3-C4-S5-C6 104°; C4-S5-C6-O7 1°; C9-C10-O11-C12 57°; C10-O11-C12-C13 -179°; hydrogen bond O21-H···O17 2.00 Å", "relative_energy_kcal_per_mol": 5.32}

**N[C@@H]1[C@@H](C(F)(F)F)SC[C@@]2(B(O)O)CCC[C@@H]12**

{"conformer": "1", "shape": "H18-N1-C2-C3 32°; C2-C3-C4-F5 -157°; C9-C10-B11-O12 -128°; C10-B11-O12-H24 15°; C10-B11-O13-H25 179°; N1 on C2 axial; C4 on C3 axial; B11 on C10 axial; C14 on C10 equatorial; C16 on C17 axial; hydrogen bond O12-H···N1 1.96 Å", "relative_energy_kcal_per_mol": 0.00}
{"conformer": "2", "shape": "H18-N1-C2-C3 -178°; C2-C3-C4-F5 81°; C9-C10-B11-O12 159°; C10-B11-O12-H24 178°; C10-B11-O13-H25 -6°; N1 on C2 axial; C4 on C3 axial; B11 on C10 axial; C14 on C10 equatorial; C16 on C17 axial", "relative_energy_kcal_per_mol": 1.85}
{"conformer": "3", "shape": "H18-N1-C2-C3 -67°; C2-C3-C4-F5 -175°; C9-C10-B11-O12 38°; C10-B11-O12-H24 178°; C10-B11-O13-H25 -178°", "relative_energy_kcal_per_mol": 4.66}
{"conformer": "4", "shape": "H18-N1-C2-C3 -68°; C2-C3-C4-F5 47°; C9-C10-B11-O12 60°; C10-B11-O12-H24 -176°; C10-B11-O13-H25 179°", "relative_energy_kcal_per_mol": 5.29}
{"conformer": "5", "shape": "H18-N1-C2-C3 78°; C2-C3-C4-F5 -162°; C9-C10-B11-O12 41°; C10-B11-O12-H24 179°; C10-B11-O13-H25 -174°; N1 on C2 axial; C4 on C3 axial; B11 on C10 axial; C14 on C10 equatorial; C16 on C17 axial; hydrogen bond N1-H···O13 2.26 Å", "relative_energy_kcal_per_mol": 6.66}

**N[C@@H]1[C@@H](C(F)(F)F)SC[C@]2(B(O)O)CCC[C@@H]12**

{"conformer": "1", "shape": "H18-N1-C2-C3 174°; C2-C3-C4-F5 54°; C9-C10-B11-O12 -146°; C10-B11-O12-H24 -180°; C10-B11-O13-H25 2°; N1 on C2 equatorial; C4 on C3 equatorial; B11 on C10 axial; C14 on C10 equatorial; C16 on C17 equatorial", "relative_energy_kcal_per_mol": 0.00}
{"conformer": "2", "shape": "H18-N1-C2-C3 -60°; C2-C3-C4-F5 -71°; C9-C10-B11-O12 142°; C10-B11-O12-H24 -3°; C10-B11-O13-H25 -178°; N1 on C2 equatorial; C4 on C3 equatorial; B11 on C10 axial; C14 on C10 equatorial; C16 on C17 equatorial", "relative_energy_kcal_per_mol": 2.86}
{"conformer": "3", "shape": "H18-N1-C2-C3 57°; C2-C3-C4-F5 170°; C9-C10-B11-O12 134°; C10-B11-O12-H24 179°; C10-B11-O13-H25 179°; N1 on C2 equatorial; C4 on C3 equatorial; B11 on C10 axial; C14 on C10 equatorial; C16 on C17 equatorial", "relative_energy_kcal_per_mol": 4.53}
{"conformer": "4", "shape": "H18-N1-C2-C3 -174°; C2-C3-C4-F5 -78°; C9-C10-B11-O12 -48°; C10-B11-O12-H24 180°; C10-B11-O13-H25 179°; N1 on C2 equatorial; C4 on C3 equatorial; B11 on C10 axial; C14 on C10 equatorial; C16 on C17 equatorial", "relative_energy_kcal_per_mol": 5.97}

**N[C@@H]1[C@H](C(F)(F)F)SC[C@@]2(B(O)O)CCC[C@@H]12**

{"conformer": "1", "shape": "H18-N1-C2-C3 -90°; C2-C3-C4-F5 -72°; C9-C10-B11-O12 57°; C10-B11-O12-H24 180°; C10-B11-O13-H25 16°; N1 on C2 axial; C4 on C3 equatorial; B11 on C10 axial; C14 on C10 equatorial; C16 on C17 axial; hydrogen bond O13-H···N1 1.93 Å", "relative_energy_kcal_per_mol": 0.00}
{"conformer": "2", "shape": "H18-N1-C2-C3 -159°; C2-C3-C4-F5 165°; C9-C10-B11-O12 -105°; C10-B11-O12-H24 10°; C10-B11-O13-H25 -178°; N1 on C2 axial; C4 on C3 equatorial; B11 on C10 axial; C14 on C10 equatorial; C16 on C17 axial; hydrogen bond O12-H···N1 1.79 Å", "relative_energy_kcal_per_mol": 0.70}
{"conformer": "3", "shape": "H18-N1-C2-C3 -69°; C2-C3-C4-F5 46°; C9-C10-B11-O12 156°; C10-B11-O12-H24 176°; C10-B11-O13-H25 -5°; N1 on C2 axial; C4 on C3 equatorial; B11 on C10 axial; C14 on C10 equatorial; C16 on C17 axial", "relative_energy_kcal_per_mol": 3.15}
{"conformer": "4", "shape": "H18-N1-C2-C3 48°; C2-C3-C4-F5 -78°; C9-C10-B11-O12 -158°; C10-B11-O12-H24 -174°; C10-B11-O13-H25 178°; N1 on C2 axial; C4 on C3 equatorial; B11 on C10 axial; C14 on C10 equatorial; C16 on C17 axial", "relative_energy_kcal_per_mol": 7.74}
{"conformer": "5", "shape": "H18-N1-C2-C3 66°; C2-C3-C4-F5 -63°; C9-C10-B11-O12 110°; C10-B11-O12-H24 -179°; C10-B11-O13-H25 179°; N1 on C2 equatorial; C4 on C3 axial; B11 on C10 equatorial; C14 on C10 axial; C16 on C17 equatorial", "relative_energy_kcal_per_mol": 9.23}